Effects of one substituent (computed, gas phase, 298.15 K, machine-learned potential, ±2 kJ/mol)

Bond dissociation enthalpy

substituent: molecule; product; bond dissociation enthalpy (kJ/mol)
- tert-butyl: CC(C)(C)c1cccc(CC=O)c1; CC(C)(C)c1[c]ccc(CC=O)c1 + [H]; 467.1
- H: O=CCc1ccccc1; O=CCc1cc[c]cc1 + [H]; 472.9
- methylsulfinyl: CS(=O)c1cccc(CC=O)c1; CS(=O)c1[c]ccc(CC=O)c1 + [H]; 473.1
- oxiranyl: O=CCc1cccc(C2CO2)c1; O=CCc1cc[c]c(C2CO2)c1 + [H]; 474.0
- chloromethyl: O=CCc1cccc(CCl)c1; O=CCc1cc[c]c(CCl)c1 + [H]; 474.8
- amino: Nc1cccc(CC=O)c1; Nc1[c]ccc(CC=O)c1 + [H]; 475.0
- azido: [N-]=[N+]=Nc1cccc(CC=O)c1; [N-]=[N+]=Nc1[c]ccc(CC=O)c1 + [H]; 477.2
- ethynyl: C#Cc1cccc(CC=O)c1; C#Cc1[c]ccc(CC=O)c1 + [H]; 478.4
- peroxycarboxy: O=CCc1cccc(C(=O)OO)c1; O=CCc1cc[c]c(C(=O)OO)c1 + [H]; 478.4

- dimethylamino: CN(C)C(O)c1ccccc1; CN(C)C(O)c1cc[c]cc1 + [H]; 471.9
- vinyl: C=CC(O)c1ccccc1; C=CC(O)c1cc[c]cc1 + [H]; 472.0
- cyclopropyl: OC(c1ccccc1)C1CC1; OC(c1cc[c]cc1)C1CC1 + [H]; 472.0
- phenoxy: OC(Oc1ccccc1)c1ccccc1; OC(Oc1ccccc1)c1cc[c]cc1 + [H]; 472.3
- methoxycarbonyl: COC(=O)C(O)c1ccccc1; COC(=O)C(O)c1cc[c]cc1 + [H]; 472.4
- chloro: OC(Cl)c1ccccc1; OC(Cl)c1cc[c]cc1 + [H]; 472.5
- mercapto: OC(S)c1ccccc1; OC(S)c1cc[c]cc1 + [H]; 472.5
- trimethylsilyl: C[Si](C)(C)C(O)c1ccccc1; C[Si](C)(C)C(O)c1cc[c]cc1 + [H]; 472.7

Deprotonation enthalpy

substituent: molecule; product; deprotonation enthalpy (kJ/mol)
- cyano: COC(O)C(=O)OCC#N; COC([O-])C(=O)OCC#N; 1446.6
- hydroxymethyl: COC(O)C(=O)OCCO; COC([O-])C(=O)OCCO; 1450.3
- bromo: COC(O)C(=O)OCBr; COC([O-])C(=O)OCBr; 1453.8
- acetyl: COC(O)C(=O)OCC(C)=O; COC([O-])C(=O)OCC(C)=O; 1463.6
- chloro: COC(O)C(=O)OCCl; COC([O-])C(=O)OCCl; 1474.8
- acetamido: COC(O)C(=O)OCNC(C)=O; COC([O-])C(=O)OCNC(C)=O; 1481.9
- tert-butyl: COC(O)C(=O)OCC(C)(C)C; COC([O-])C(=O)OCC(C)(C)C; 1490.4
- methoxycarbonyl: COC(=O)COC(=O)C(O)OC; COC(=O)COC(=O)C([O-])OC; 1492.5
- cyclopropyl: COC(O)C(=O)OCC1CC1; COC([O-])C(=O)OCC1CC1; 1492.8
- H: COC(=O)C(O)OC; COC(=O)C([O-])OC; 1493.4
- methyl: CCOC(=O)C(O)OC; CCOC(=O)C([O-])OC; 1502.2
- ethyl: CCCOC(=O)C(O)OC; CCCOC(=O)C([O-])OC; 1505.2